Computed geometry (gas phase, Å, at the energy minimum)

C[C@H](c1nnon1)N(B(O)O)C(F)(F)N[Si](C)(C)C, C7H16BF2N5O3Si

35
C[C@H](c1nnon1)N(B(O)O)C(F)(F)N[Si](C)(C)C
C 2.97 -1.07 -1.51
C -0.44 -0.92 -0.72
F -0.27 -2.26 -1.05
H -3.15 0.47 0.60
H 3.14 -0.96 1.76
H -0.77 1.89 -0.67
F -0.24 -0.28 -1.92
C -1.83 1.75 -0.47
H 3.05 -2.09 -1.12
C -2.08 0.52 0.40
H 0.47 -0.98 1.05
N -0.99 1.77 2.24
C 3.05 0.05 1.35
H -2.21 2.63 0.03
H 3.98 -0.73 -1.75
N -1.27 -0.39 2.63
H 2.40 -1.11 -2.44
N 0.55 -0.50 0.16
H 2.53 0.67 2.09
H 4.06 0.45 1.25
C 2.06 1.79 -0.96
H -4.79 -1.79 -0.57
H -1.91 -2.97 -1.64
H -2.35 1.63 -1.42
N -1.77 -0.76 -0.25
N -0.73 0.08 3.67
H 1.60 2.47 -0.24
B -2.88 -1.58 -0.68
O -4.12 -1.17 -0.27
O -0.53 1.44 3.48
Si 2.16 0.06 -0.28
O -2.81 -2.71 -1.43
H 1.48 1.82 -1.89
H 3.06 2.16 -1.18
C -1.42 0.66 1.74

Rotational constants (GHz): 0.401, 0.334, 0.230

C=C[C@H](O)O/C=C\[C@H]1CO1, C7H10O3

20
C=C[C@H](O)O/C=C\[C@H]1CO1
H -1.71 -0.92 1.55
O -1.03 0.82 2.21
H 4.08 -0.59 -1.42
C 0.65 -0.88 0.65
C 1.88 -0.65 -1.48
H -2.76 0.20 -0.62
C 3.21 -0.41 -2.04
H 1.05 -0.10 -1.90
O 2.48 -1.58 -2.41
H -0.84 1.70 1.89
H 2.50 -1.75 0.31
H 3.34 0.32 -2.83
H 0.56 -1.24 1.67
H -4.17 2.01 0.23
C -2.58 0.64 0.36
O -0.39 -0.13 0.19
H -3.19 2.04 1.80
C -3.35 1.62 0.82
C -1.44 0.05 1.13
C 1.71 -1.14 -0.11

Rotational constants (GHz): 3.578, 0.521, 0.486

C=C[C@H](O)O/C=C\[C@@H]1CO1, C7H10O3

20
C=C[C@H](O)O/C=C\[C@@H]1CO1
H 2.18 0.48 0.39
H -1.60 -0.66 -1.69
H -1.45 -0.11 1.24
C -0.85 0.25 2.06
H 0.63 -0.52 -3.80
O 2.19 -1.03 -1.67
H 1.82 -1.92 -1.65
C 1.12 -0.13 -1.71
O -1.14 -0.39 3.32
H 1.58 0.85 -1.87
H -0.97 1.69 3.72
H -1.75 -0.97 -3.51
C -1.53 0.97 3.14
C 0.17 -0.46 -2.82
C -1.13 -0.71 -2.66
H -2.60 1.14 3.08
H 1.21 0.82 2.59
C 1.13 0.31 0.57
O 0.40 -0.12 -0.50
C 0.57 0.49 1.77

Rotational constants (GHz): 2.755, 0.608, 0.530

C#Cc1cccc(P(C)C)c1C(=O)N[C@H]1CCCC[C@H]1CN, C18H25N2OP

47
C#Cc1cccc(P(C)C)c1C(=O)N[C@H]1CCCC[C@H]1CN
C 2.20 -4.06 -0.24
C 1.04 2.50 -0.89
N -0.52 0.83 0.06
H 1.23 4.29 2.07
H -2.97 -2.43 3.11
O -0.88 -0.59 -1.68
H 1.68 2.05 1.11
C 0.36 -3.45 -2.24
C 0.81 4.02 1.10
H 0.85 4.92 0.48
H -1.24 4.42 1.67
H 1.02 3.37 -1.56
H 0.27 -4.53 1.30
C -0.36 -3.66 1.33
C -2.19 -2.49 2.37
C -1.36 -3.60 2.30
H 2.66 3.25 0.31
P 1.20 -2.63 -0.82
H 2.10 0.64 -3.44
H -0.14 -4.37 -1.93
H 3.03 -4.17 -0.94
H -1.26 4.01 -0.75
C -0.80 -0.37 -0.48
C -0.99 -1.49 0.51
C -0.16 -2.62 0.42
H 2.61 -3.87 0.75
C -0.65 3.60 1.26
H -0.83 1.81 -1.71
H -4.31 1.46 1.80
C -2.88 -0.29 1.58
H -0.37 -2.75 -2.65
H -0.72 2.79 2.00
C -0.42 2.05 -0.73
H 1.11 -3.68 -3.00
H 2.91 1.84 -1.68
H -0.53 0.89 1.06
C 1.90 1.44 -1.58
C -2.00 -1.42 1.48
C 1.63 2.92 0.45
H -2.27 2.81 0.05
C -3.64 0.64 1.70
H 0.61 0.49 -2.83
H 1.97 0.56 -0.93
H -1.50 -4.42 2.99
H 1.65 -5.00 -0.23
N 1.39 1.13 -2.91
C -1.24 3.16 -0.07

Rotational constants (GHz): 0.356, 0.212, 0.157